# Electron affinities of radicals (calculated, gas phase, 298.15 K, machine-learned potential, ±2 kJ/mol)

radical	anion	electron affinity (kJ/mol)
COC(=O)[CH]C=CCC(=O)O	COC(=O)[CH-]C=CCC(=O)O	226
COC(=O)CC=C[CH]C(=O)O	COC(=O)CC=C[CH-]C(=O)O	187
COC(=O)CC=CCC([O])=O	COC(=O)CC=CCC(=O)[O-]	343
[C]#CCC(C)CC(N)=O	[C-]#CCC(C)CC(N)=O	336
C#CCC(C)[CH]C(N)=O	C#CCC(C)[CH-]C(N)=O	165
C#CCC(C)CC([NH])=O	C#CCC(C)CC([NH-])=O	288